# Bond dissociation enthalpy by substituent, calculated (isolated molecules, 298.15 K, from a machine-learned potential, ±0.03 eV)

substituent,molecule,product,bond dissociation enthalpy (eV)
phenyl,C=Cc1nc2ccc(-c3ccccc3)cc2[nH]1,C=CC1=Nc2ccc(-c3ccccc3)cc2[N]1 + [H],4.104
carboxy,C=Cc1nc2ccc(C(=O)O)cc2[nH]1,C=CC1=Nc2ccc(C(=O)O)cc2[N]1 + [H],4.241
hydroxy,C=Cc1nc2ccc(O)cc2[nH]1,C=CC1=Nc2ccc(O)cc2[N]1 + [H],3.985
carbamoyl,C=Cc1nc2ccc(C(N)=O)cc2[nH]1,C=CC1=Nc2ccc(C(N)=O)cc2[N]1 + [H],4.223
vinyl,C=Cc1ccc2nc(C=C)[nH]c2c1,C=CC1=Nc2ccc(C=C)cc2[N]1 + [H],4.047
mercapto,C=Cc1nc2ccc(S)cc2[nH]1,C=CC1=Nc2ccc(S)cc2[N]1 + [H],4.036
H,C=Cc1nc2ccccc2[nH]1,C=CC1=Nc2ccccc2[N]1 + [H],4.181
methyl,C=Cc1nc2ccc(C)cc2[nH]1,C=CC1=Nc2ccc(C)cc2[N]1 + [H],4.098